# Bond strengths, calculated (isolated molecules, 298.15 K, some bonds left out, machine-learned potential, ±0.5 kcal/mol)

## C#Cc1ccc(Br)o1

bond: radicals formed, bond dissociation enthalpy (kcal/mol)
- C-C: [C]#C + Brc1cc[c]o1, 147.0
- C-H: [C]#Cc1ccc(Br)o1 + [H], 124.9
- C-H: C#Cc1c[c]c(Br)o1 + [H], 121.3
- C-H: C#Cc1[c]cc(Br)o1 + [H], 120.4
- C-Br: C#Cc1cc[c]o1 + [Br], 85.7

## CNC1(NN)CC(S(=O)(=O)C[N+](=O)[O-])CC1(O)NN

- C-H: CNC1(NN)CC(S(=O)(=O)[CH][N+](=O)[O-])CC1(O)NN + [H], 102.6
- C-H: CNC1(NN)[CH]C(S(=O)(=O)C[N+](=O)[O-])CC1(O)NN + [H], 99.8
- C-H: CNC1(NN)CC(S(=O)(=O)C[N+](=O)[O-])[CH]C1(O)NN + [H], 98.9
- C-O: CNC1(NN)CC(S(=O)(=O)C[N+](=O)[O-])C[C]1NN + [OH], 98.7
- N-H: C[N]C1(NN)CC(S(=O)(=O)C[N+](=O)[O-])CC1(O)NN + [H], 97.3
- C-H: [CH2]NC1(NN)CC(S(=O)(=O)C[N+](=O)[O-])CC1(O)NN + [H], 94.1
- C-H: CNC1(NN)C[C](S(=O)(=O)C[N+](=O)[O-])CC1(O)NN + [H], 93.1
- N-H: CNC1(NN)CC(S(=O)(=O)C[N+](=O)[O-])CC1(O)N[NH] + [H], 86.4
- C-N: [CH3] + [NH]C1(NN)CC(S(=O)(=O)C[N+](=O)[O-])CC1(O)NN, 86.1
- C-N: C[NH] + NN[C]1CC(S(=O)(=O)C[N+](=O)[O-])CC1(O)NN, 83.2
- N-H: CNC1(N[NH])CC(S(=O)(=O)C[N+](=O)[O-])CC1(O)NN + [H], 83.1
- N-H: CNC1([N]N)CC(S(=O)(=O)C[N+](=O)[O-])CC1(O)NN + [H], 82.6
- N-H: CNC1(NN)CC(S(=O)(=O)C[N+](=O)[O-])CC1(O)[N]N + [H], 81.6
- C-S: CNC1(NN)C[CH]CC1(O)NN + O=[N+]([O-])C[S](=O)=O, 74.1
- C-N: CNC1(NN)CC(S(=O)(=O)C[N+](=O)[O-])C[C]1O + [NH]N, 70.9
- N-N: CNC1(NN)CC(S(=O)(=O)C[N+](=O)[O-])CC1([NH])O + [NH2], 68.1
- N-N: CNC1([NH])CC(S(=O)(=O)C[N+](=O)[O-])CC1(O)NN + [NH2], 66.8
- C-N: CN[C]1CC(S(=O)(=O)C[N+](=O)[O-])CC1(O)NN + [NH]N, 65.0
- C-S: CNC1(NN)CC([S](=O)=O)CC1(O)NN + [CH2][N+](=O)[O-], 63.9

## CCC(=O)C[N+](=O)[O-]

- C-H: [CH2]CC(=O)C[N+](=O)[O-] + [H], 102.1
- C-H: CCC(=O)[CH][N+](=O)[O-] + [H], 96.2
- C-H: C[CH]C(=O)C[N+](=O)[O-] + [H], 90.7
- C-C: [CH2]C + O=[C]C[N+](=O)[O-], 86.3
- C-C: [CH3] + [CH2]C(=O)C[N+](=O)[O-], 84.6
- C-C: CC[C]=O + [CH2][N+](=O)[O-], 80.6
- C-N: [CH2]C(=O)CC + O=[N+][O-], 52.1